Bond strengths of COC(=O)C(C)CC(=O)O, calculated (isolated molecules, 298.15 K, ±0.02 eV)

bond: radicals formed | bond dissociation enthalpy (eV)
- C-C: C[CH]C(=O)OC + [CH2]C(=O)O | 3.450
- C-C: COC(=O)[CH]CC(=O)O + methyl radical, [CH3] | 3.688
- C-O: methyl radical, [CH3] + CC(CC(=O)O)C([O])=O | 3.840
- C-H: COC(=O)[C](C)CC(=O)O + hydrogen atom, [H] | 4.001
- C-C: CO[C]=O + C[CH]CC(=O)O | 4.033
- C-C: [CH2]C(C)C(=O)OC + O=[C]O | 4.093
- C-H: COC(=O)C(C)[CH]C(=O)O + hydrogen atom, [H] | 4.192
- C-H: [CH2]OC(=O)C(C)CC(=O)O + hydrogen atom, [H] | 4.321
- C-O: methoxy radical, C[O] + CC([C]=O)CC(=O)O | 4.391
- C-H: [CH2]C(CC(=O)O)C(=O)OC + hydrogen atom, [H] | 4.432
- C-O: COC(=O)C(C)C[C]=O + hydroxyl radical, [OH] | 4.774
- O-H: COC(=O)C(C)CC([O])=O + hydrogen atom, [H] | 4.789